# Geometry, computed (gas phase, Å, at the energy minimum)

## CS(=O)(=O)C/C=C/[C@@H]1CO1, C6H10O3S

20
CS(=O)(=O)C/C=C/[C@@H]1CO1 C6H10O3S
C -1.651 -0.817 2.052
S -0.009 -1.464 2.105
O 0.812 -0.535 2.825
O -0.081 -2.835 2.518
C 0.515 -1.450 0.398
C 0.589 -0.076 -0.175
C -0.132 0.311 -1.227
C -0.044 1.664 -1.819
C 1.160 2.108 -2.533
O 0.873 2.567 -1.212
H -1.978 -0.775 3.088
H -2.283 -1.492 1.482
H -1.632 0.178 1.618
H -0.161 -2.103 -0.152
H 1.496 -1.927 0.453
H 1.260 0.628 0.302
H -0.820 -0.378 -1.707
H -0.986 2.117 -2.107
H 1.996 1.424 -2.603
H 1.078 2.859 -3.307

Rotational constants (GHz): 3.072, 0.492, 0.488

## CS(=O)(=O)C/C=C\[C@@H]1CO1, C6H10O3S

20
CS(=O)(=O)C/C=C\[C@@H]1CO1 C6H10O3S
C -1.686 0.398 1.139
S -1.941 1.034 -0.488
O -2.852 0.161 -1.170
O -2.232 2.434 -0.382
C -0.344 0.877 -1.268
C 0.056 -0.548 -1.461
C 1.091 -1.165 -0.884
C 2.047 -0.593 0.094
C 1.866 -0.798 1.534
O 1.605 0.474 0.937
H -1.423 -0.653 1.069
H -2.638 0.520 1.650
H -0.903 0.972 1.626
H -0.507 1.370 -2.229
H 0.360 1.457 -0.680
H -0.567 -1.117 -2.138
H 1.288 -2.196 -1.154
H 3.067 -0.473 -0.257
H 2.730 -0.827 2.185
H 0.985 -1.326 1.876

Rotational constants (GHz): 2.261, 0.734, 0.661

## C=C(C)/C=C/c1cccc(C(=O)OC)c1, C13H14O2

29
C=C(C)/C=C/c1cccc(C(=O)OC)c1 C13H14O2
C 0.109 1.827 -4.267
C 0.590 0.723 -3.673
C 1.388 -0.293 -4.435
C 0.333 0.500 -2.255
C 0.762 -0.568 -1.561
C 0.519 -0.831 -0.141
C 1.003 -2.019 0.418
C 0.794 -2.325 1.758
C 0.094 -1.446 2.573
C -0.391 -0.255 2.029
C -1.147 0.732 2.846
O -1.559 1.787 2.431
O -1.330 0.318 4.110
C -2.056 1.239 4.930
C -0.179 0.049 0.690
H -0.467 2.553 -3.711
H 0.281 2.020 -5.316
H 1.499 0.009 -5.474
H 2.383 -0.412 -4.003
H 0.903 -1.269 -4.410
H -0.252 1.267 -1.760
H 1.342 -1.326 -2.075
H 1.546 -2.712 -0.212
H 1.177 -3.250 2.164
H -0.077 -1.672 3.614
H -3.039 1.427 4.506
H -1.518 2.179 5.009
H -2.140 0.761 5.899
H -0.571 0.984 0.317

Rotational constants (GHz): 1.207, 0.260, 0.214

## C=C(C)/C=C\c1cccc(C(=O)OC)c1, C13H14O2

29
C=C(C)/C=C\c1cccc(C(=O)OC)c1 C13H14O2
C 4.427 -1.821 -0.602
C 3.218 -1.280 -0.382
C 1.992 -1.881 -1.011
C 3.131 -0.149 0.548
C 2.103 0.669 0.830
C 0.787 0.760 0.166
C 0.680 1.031 -1.200
C -0.564 1.150 -1.809
C -1.726 1.007 -1.061
C -1.631 0.759 0.308
C -2.833 0.612 1.170
O -2.799 0.438 2.363
O -3.978 0.693 0.472
C -5.159 0.552 1.267
C -0.383 0.650 0.916
H 4.548 -2.677 -1.252
H 5.315 -1.416 -0.137
H 1.190 -1.988 -0.281
H 1.604 -1.264 -1.820
H 2.230 -2.862 -1.416
H 4.035 0.010 1.125
H 2.252 1.372 1.642
H 1.583 1.157 -1.783
H -0.628 1.362 -2.867
H -2.696 1.096 -1.524
H -5.153 -0.402 1.787
H -5.220 1.354 1.998
H -5.987 0.605 0.569
H -0.340 0.464 1.981

Rotational constants (GHz): 1.479, 0.268, 0.255